## Calculated geometry (isolated molecules, Å, at the energy minimum)

33
C14H10N6O2S
C -1.9059 -0.9567 -0.1490
C -3.7000 0.2301 -0.8649
O 3.8396 1.4573 0.3314
H -1.8247 2.1252 1.0983
C 0.7146 3.9680 1.9249
S 2.5764 1.1809 -0.2816
H -4.3920 1.0434 -0.6924
C 1.2420 -1.1394 -0.7652
N -2.7708 0.0321 0.0713
C -1.1099 -2.9107 -1.6202
H 1.0469 -3.9473 1.0937
N 0.1005 1.7261 0.5089
H 0.9142 4.8658 2.4949
C 2.5222 -1.0570 1.2792
N -0.5585 3.5797 1.8527
H -1.1565 -1.1138 0.6137
H -1.5652 -3.6022 -2.3270
H 3.1996 -0.5361 1.9421
N -3.8741 -0.4707 -1.9842
O 2.3636 1.3998 -1.6784
C 1.3321 -2.9437 0.8047
C -0.8014 2.4704 1.1516
C 1.3570 2.1433 0.6075
N 2.1436 -2.2875 1.6316
C 2.0926 -0.4640 0.0977
H -3.1483 -2.0599 -3.0707
C -3.0114 -1.4652 -2.1744
C 1.7476 3.2642 1.3154
H 0.9200 -0.6815 -1.6900
C 0.8362 -2.4153 -0.3932
N 0.0572 -3.2350 -1.2232
H 2.7835 3.5565 1.3871
C -1.9708 -1.7568 -1.2923
SMILES: O=S(=O)(c1cncc(/N=C\c2cncnc2)c1)c1ccncn1